Calculated positions (nm), relaxed molecules. Atoms in the order of the SMILES, hydrogens last

C=C/C=C\CC(C)=O

Angles: C1–C2–C3 123°, C2–C3–C4 126°, C3–C4–C5 126°, C4–C5–C6 109°, C5–C6–C7 116°, C5–C6–O8 121°, C7–C6–O8 123°

C1: at (-0.2980, -0.0576, -0.0627)
C2: at (-0.1671, -0.0299, -0.0703)
C3: at (-0.1121, 0.1000, -0.0352)
C4: at (0.0176, 0.1346, -0.0365)
C5: at (0.1335, 0.0454, -0.0706)
C6: at (0.2076, 0.0105, 0.0578)
C7: at (0.1494, -0.1017, 0.1396)
O8: at (0.3059, 0.0720, 0.0922)
H9: at (-0.3688, 0.0171, -0.0295)
H10: at (-0.3368, -0.1547, -0.0895)
H11: at (-0.0993, -0.1072, -0.1038)
H12: at (-0.1843, 0.1750, -0.0052)
H13: at (0.0441, 0.2352, -0.0061)
H14: at (0.2033, 0.0978, -0.1356)
H15: at (0.1001, -0.0457, -0.1197)
H16: at (0.1669, -0.1962, 0.0879)
H17: at (0.0416, -0.0896, 0.1495)
H18: at (0.1964, -0.1049, 0.2374)

CC(=O)Cc1cccc(F)c1

Angles: C1–C2–O3 122°, C1–C2–C4 117°, O3–C2–C4 121°, C2–C4–C5 111°, C4–C5–C6 120°, C4–C5–C11 121°, C6–C5–C11 119°, C5–C6–C7 120°, C6–C7–C8 121°, C7–C8–C9 118°, C8–C9–F10 119°, C8–C9–C11 123°, F10–C9–C11 118°, C5–C11–C9 119°

C1: at (0.1861, 0.1810, -0.0435)
C2: at (0.2139, 0.0353, -0.0694)
O3: at (0.3202, -0.0159, -0.0425)
C4: at (0.1005, -0.0463, -0.1296)
C5: at (-0.0164, -0.0544, -0.0348)
C6: at (-0.0040, -0.1256, 0.0846)
C7: at (-0.1098, -0.1311, 0.1746)
C8: at (-0.2297, -0.0660, 0.1473)
C9: at (-0.2397, 0.0039, 0.0285)
F10: at (-0.3546, 0.0674, 0.0000)
C11: at (-0.1360, 0.0113, -0.0628)
H12: at (0.1558, 0.2303, -0.1359)
H13: at (0.1031, 0.1906, 0.0266)
H14: at (0.2745, 0.2290, -0.0030)
H15: at (0.1397, -0.1454, -0.1514)
H16: at (0.0691, 0.0004, -0.2231)
H17: at (0.0889, -0.1763, 0.1068)
H18: at (-0.0992, -0.1865, 0.2667)
H19: at (-0.3133, -0.0688, 0.2153)
H20: at (-0.1495, 0.0673, -0.1543)

CC(=O)O[C@H](Cc1cccs1)C1CCC1

Angles: C1–C2–O3 125°, C1–C2–O4 111°, O3–C2–O4 124°, C2–O4–C5 116°, O4–C5–C6 109°, O4–C5–C12 107°, C6–C5–C12 113°, C5–C6–C7 112°, C6–C7–C8 128°, C6–C7–S11 122°, C8–C7–S11 111°, C7–C8–C9 113°, C8–C9–C10 112°, C9–C10–S11 111°, C7–S11–C10 93°, C5–C12–C13 120°, C5–C12–C15 119°, C13–C12–C15 89°, C12–C13–C14 88°, C13–C14–C15 89°, C12–C15–C14 88°

C1: at (0.0735, -0.3148, 0.2549)
C2: at (0.0000, -0.2450, 0.1444)
O3: at (-0.0867, -0.2941, 0.0768)
O4: at (0.0449, -0.1190, 0.1291)
C5: at (-0.0170, -0.0418, 0.0239)
C6: at (0.0510, -0.0767, -0.1084)
C7: at (-0.0165, -0.0109, -0.2246)
C8: at (-0.1377, -0.0425, -0.2797)
C9: at (-0.1749, 0.0443, -0.3861)
C10: at (-0.0810, 0.1406, -0.4099)
S11: at (0.0520, 0.1257, -0.3032)
C12: at (-0.0028, 0.1039, 0.0604)
C13: at (-0.0496, 0.1526, 0.1993)
C14: at (0.0714, 0.2486, 0.2006)
C15: at (0.1374, 0.1611, 0.0917)
H16: at (0.1749, -0.3365, 0.2217)
H17: at (0.0226, -0.4073, 0.2791)
H18: at (0.0804, -0.2506, 0.3424)
H19: at (-0.1222, -0.0701, 0.0190)
H20: at (0.0478, -0.1848, -0.1214)
H21: at (0.1559, -0.0469, -0.1026)
H22: at (-0.1977, -0.1254, -0.2452)
H23: at (-0.2663, 0.0354, -0.4426)
H24: at (-0.0825, 0.2181, -0.4847)
H25: at (-0.0505, 0.1628, -0.0180)
H26: at (-0.1491, 0.1956, 0.2066)
H27: at (-0.0384, 0.0739, 0.2738)
H28: at (0.1249, 0.2610, 0.2945)
H29: at (0.0447, 0.3467, 0.1615)
H30: at (0.1905, 0.2113, 0.0111)
H31: at (0.2015, 0.0847, 0.1356)

O=C(CS)C[C@H](O)OC(F)(F)F

Angles: O1–C2–C3 121°, O1–C2–C5 121°, C3–C2–C5 118°, C2–C3–S4 110°, C2–C5–C6 110°, C5–C6–O7 114°, C5–C6–O8 104°, O7–C6–O8 112°, C6–O8–C9 116°, O8–C9–F10 113°, O8–C9–F11 108°, O8–C9–F12 112°, F10–C9–F11 109°, F10–C9–F12 107°, F11–C9–F12 108°

O1: at (0.1459, 0.1571, -0.0135)
C2: at (0.0719, 0.0862, -0.0789)
C3: at (0.1221, 0.0132, -0.2003)
S4: at (0.0404, 0.0769, -0.3494)
C5: at (-0.0735, 0.0694, -0.0394)
C6: at (-0.0820, 0.0218, 0.1049)
O7: at (-0.0308, 0.1109, 0.1956)
O8: at (-0.0078, -0.1032, 0.1048)
C9: at (-0.0445, -0.1942, 0.1963)
F10: at (-0.0363, -0.1497, 0.3212)
F11: at (0.0345, -0.2995, 0.1836)
F12: at (-0.1711, -0.2350, 0.1782)
H13: at (0.2299, 0.0224, -0.2073)
H14: at (0.0938, -0.0918, -0.1943)
H15: at (0.0902, 0.2008, -0.3407)
H16: at (-0.1232, 0.1660, -0.0466)
H17: at (-0.1242, -0.0009, -0.1050)
H18: at (-0.1847, 0.0005, 0.1335)
H19: at (0.0494, 0.1492, 0.1572)

O=[N+]([O-])c1ccc(CC[C@H](Cl)C(F)(F)F)cc1

Angles: O1–N2–O3 125°, O1–N2–C4 118°, O3–N2–C4 118°, N2–C4–C5 119°, N2–C4–C17 119°, C5–C4–C17 122°, C4–C5–C6 118°, C5–C6–C7 121°, C6–C7–C8 120°, C6–C7–C16 119°, C8–C7–C16 121°, C7–C8–C9 112°, C8–C9–C10 113°, C9–C10–Cl11 111°, C9–C10–C12 112°, Cl11–C10–C12 109°, C10–C12–F13 112°, C10–C12–F14 112°, C10–C12–F15 109°, F13–C12–F14 108°, F13–C12–F15 108°, F14–C12–F15 107°, C7–C16–C17 121°, C4–C17–C16 119°

O1: at (-0.1015, 0.4764, -0.0715)
N2: at (-0.1600, 0.3943, -0.0025)
O3: at (-0.2405, 0.4216, 0.0854)
C4: at (-0.1316, 0.2523, -0.0268)
C5: at (-0.1984, 0.1569, 0.0484)
C6: at (-0.1709, 0.0230, 0.0246)
C7: at (-0.0782, -0.0152, -0.0728)
C8: at (-0.0464, -0.1607, -0.0941)
C9: at (0.0387, -0.2190, 0.0189)
C10: at (0.1706, -0.1462, 0.0376)
Cl11: at (0.2733, -0.1605, -0.1069)
C12: at (0.2473, -0.1989, 0.1577)
F13: at (0.2723, -0.3294, 0.1485)
F14: at (0.3631, -0.1358, 0.1746)
F15: at (0.1743, -0.1793, 0.2684)
C16: at (-0.0131, 0.0837, -0.1465)
C17: at (-0.0394, 0.2183, -0.1242)
H18: at (-0.2698, 0.1880, 0.1230)
H19: at (-0.2226, -0.0527, 0.0820)
H20: at (0.0054, -0.1734, -0.1890)
H21: at (-0.1390, -0.2181, -0.0998)
H22: at (0.0587, -0.3243, -0.0004)
H23: at (-0.0161, -0.2123, 0.1131)
H24: at (0.1549, -0.0397, 0.0545)
H25: at (0.0590, 0.0551, -0.2218)
H26: at (0.0101, 0.2959, -0.1805)

O=C(O)c1ncccc1CCO

Angles: O1–C2–O3 122°, O1–C2–C4 124°, O3–C2–C4 113°, C2–C4–N5 113°, C2–C4–C9 124°, N5–C4–C9 124°, C4–N5–C6 119°, N5–C6–C7 122°, C6–C7–C8 119°, C7–C8–C9 121°, C4–C9–C8 116°, C4–C9–C10 125°, C8–C9–C10 119°, C9–C10–C11 112°, C10–C11–O12 107°

O1: at (0.2318, 0.0960, 0.1038)
C2: at (0.1245, 0.1072, 0.1570)
O3: at (0.1111, 0.1517, 0.2818)
C4: at (-0.0071, 0.0723, 0.0917)
N5: at (-0.1117, 0.0867, 0.1743)
C6: at (-0.2335, 0.0577, 0.1298)
C7: at (-0.2560, 0.0130, 0.0002)
C8: at (-0.1476, -0.0004, -0.0850)
C9: at (-0.0186, 0.0299, -0.0410)
C10: at (0.0972, 0.0129, -0.1353)
C11: at (0.1655, -0.1215, -0.1179)
O12: at (0.0707, -0.2220, -0.1526)
H13: at (0.0154, 0.1484, 0.3007)
H14: at (-0.3149, 0.0706, 0.1997)
H15: at (-0.3562, -0.0102, -0.0328)
H16: at (-0.1614, -0.0351, -0.1863)
H17: at (0.1709, 0.0911, -0.1204)
H18: at (0.0598, 0.0188, -0.2376)
H19: at (0.2527, -0.1265, -0.1838)
H20: at (0.1994, -0.1330, -0.0149)
H21: at (0.1081, -0.3076, -0.1313)

CC(=O)N/C=C/CN(C)C

Angles: C1–C2–O3 122°, C1–C2–N4 115°, O3–C2–N4 122°, C2–N4–C5 123°, N4–C5–C6 124°, C5–C6–C7 123°, C6–C7–N8 112°, C7–N8–C9 111°, C7–N8–C10 110°, C9–N8–C10 110°

C1: at (-0.0794, 0.1734, -0.4201)
C2: at (0.0106, 0.1165, -0.3134)
O3: at (0.1199, 0.0700, -0.3384)
N4: at (-0.0408, 0.1193, -0.1864)
C5: at (0.0278, 0.0673, -0.0766)
C6: at (-0.0200, 0.0675, 0.0479)
C7: at (0.0568, 0.0137, 0.1641)
N8: at (-0.0157, -0.0918, 0.2340)
C9: at (-0.0277, -0.2106, 0.1513)
C10: at (0.0518, -0.1247, 0.3581)
H11: at (-0.1179, 0.0913, -0.4802)
H12: at (-0.0201, 0.2373, -0.4849)
H13: at (-0.1631, 0.2299, -0.3799)
H14: at (-0.1317, 0.1594, -0.1719)
H15: at (0.1246, 0.0270, -0.1022)
H16: at (-0.1185, 0.1079, 0.0690)
H17: at (0.1557, -0.0214, 0.1299)
H18: at (0.0743, 0.0936, 0.2365)
H19: at (0.0707, -0.2536, 0.1263)
H20: at (-0.0857, -0.2859, 0.2043)
H21: at (-0.0787, -0.1863, 0.0584)
H22: at (0.1542, -0.1620, 0.3415)
H23: at (0.0572, -0.0365, 0.4217)
H24: at (-0.0043, -0.2017, 0.4109)

OCc1ccc(-c2ccc(Cl)cc2)s1

Angles: O1–C2–C3 113°, C2–C3–C4 128°, C2–C3–S14 121°, C4–C3–S14 111°, C3–C4–C5 113°, C4–C5–C6 113°, C5–C6–C7 128°, C5–C6–S14 111°, C7–C6–S14 121°, C6–C7–C8 120°, C6–C7–C13 121°, C8–C7–C13 118°, C7–C8–C9 121°, C8–C9–C10 119°, C9–C10–Cl11 120°, C9–C10–C12 121°, Cl11–C10–C12 120°, C10–C12–C13 119°, C7–C13–C12 121°, C3–S14–C6 93°

O1: at (-0.2036, 0.1701, 0.3859)
C2: at (-0.2748, 0.1520, 0.2645)
C3: at (-0.1859, 0.1218, 0.1482)
C4: at (-0.1707, 0.1947, 0.0335)
C5: at (-0.0777, 0.1374, -0.0570)
C6: at (-0.0224, 0.0210, -0.0100)
C7: at (0.0770, -0.0648, -0.0751)
C8: at (0.0874, -0.0673, -0.2145)
C9: at (0.1817, -0.1469, -0.2778)
C10: at (0.2662, -0.2261, -0.2011)
Cl11: at (0.3835, -0.3263, -0.2794)
C12: at (0.2576, -0.2262, -0.0626)
C13: at (0.1633, -0.1455, -0.0004)
S14: at (-0.0858, -0.0180, 0.1456)
H15: at (-0.1347, 0.2349, 0.3701)
H16: at (-0.3341, 0.2404, 0.2395)
H17: at (-0.3435, 0.0698, 0.2835)
H18: at (-0.2246, 0.2866, 0.0153)
H19: at (-0.0504, 0.1815, -0.1516)
H20: at (0.0198, -0.0077, -0.2742)
H21: at (0.1892, -0.1488, -0.3855)
H22: at (0.3243, -0.2881, -0.0044)
H23: at (0.1581, -0.1440, 0.1076)